## Reaction thermochemistry (calculated, isolated molecules, 298.15 K, machine-learned potential, ±0.5 kcal/mol)

{"reaction": "NCC=CCBr + Br -> NCC(Br)CCBr", "type": "addition of hydrogen bromide to the C=C bond", "heat_of_reaction_kcal_per_mol": -19.3, "delta_g_kcal_per_mol": -7.8}
{"reaction": "NCC=CCBr + Cl -> NCCC(Cl)CBr", "type": "addition of hydrogen chloride to the C=C bond", "heat_of_reaction_kcal_per_mol": -16.1, "delta_g_kcal_per_mol": -4.9}
{"reaction": "NCC=CCBr + ClCl -> NC(Cl)C=CCBr + Cl", "type": "chlorination of a saturated carbon", "heat_of_reaction_kcal_per_mol": -34.7, "delta_g_kcal_per_mol": -33.8}
{"reaction": "NCC=CCBr + Cl -> NCC(Cl)CCBr", "type": "addition of hydrogen chloride to the C=C bond", "heat_of_reaction_kcal_per_mol": -17.0, "delta_g_kcal_per_mol": -5.5}